**Conformers of C=CCC/C(=N/C)C(=O)OC (calculated, gas phase, atoms numbered as in the SMILES, hydrogens last, machine-learned potential, ±0.004 eV)**

{"conformer": "1", "shape": "C1-C2-C3-C4 117°; C2-C3-C4-C5 -71°; C3-C4-C5-N6 -110°; C4-C5-C8-O9 -136°; C5-C8-O10-C11 -176°", "delta_e_ev": 0.000}
{"conformer": "2", "shape": "C1-C2-C3-C4 -115°; C2-C3-C4-C5 63°; C3-C4-C5-N6 -120°; C4-C5-C8-O9 -132°; C5-C8-O10-C11 -179°", "delta_e_ev": 0.002}
{"conformer": "3", "shape": "C1-C2-C3-C4 -118°; C2-C3-C4-C5 64°; C3-C4-C5-N6 -120°; C4-C5-C8-O9 59°; C5-C8-O10-C11 179°", "delta_e_ev": 0.013}
{"conformer": "4", "shape": "C1-C2-C3-C4 4°; C2-C3-C4-C5 69°; C3-C4-C5-N6 -125°; C4-C5-C8-O9 -132°; C5-C8-O10-C11 -179°", "delta_e_ev": 0.019}
{"conformer": "5", "shape": "C1-C2-C3-C4 -118°; C2-C3-C4-C5 -62°; C3-C4-C5-N6 123°; C4-C5-C8-O9 -64°; C5-C8-O10-C11 -179°", "delta_e_ev": 0.021}